## Conformers, computed (isolated molecules, atoms numbered as in the SMILES, hydrogens last, machine-learned potential, ±0.004 eV)

### CCC[C@H](CC=O)SC

conformer: shape | relative energy (eV)
1: C1-C2-C3-C4 176°; C2-C3-C4-C5 -174°; C3-C4-C5-C6 72°; C4-C5-C6-O7 5°; C3-C4-S8-C9 58° | 0.000
2: C1-C2-C3-C4 64°; C2-C3-C4-C5 -173°; C3-C4-C5-C6 166°; C4-C5-C6-O7 -14°; C3-C4-S8-C9 -120° | 0.014
3: C1-C2-C3-C4 176°; C2-C3-C4-C5 62°; C3-C4-C5-C6 69°; C4-C5-C6-O7 7°; C3-C4-S8-C9 -159° | 0.025
4: C1-C2-C3-C4 177°; C2-C3-C4-C5 -171°; C3-C4-C5-C6 -75°; C4-C5-C6-O7 -131°; C3-C4-S8-C9 178° | 0.029
5: C1-C2-C3-C4 -178°; C2-C3-C4-C5 -72°; C3-C4-C5-C6 158°; C4-C5-C6-O7 -17°; C3-C4-S8-C9 -82° | 0.033

### CCC[C@H](CC=O)[Si](C)(C)C

1: C1-C2-C3-C4 178°; C2-C3-C4-C5 -73°; C3-C4-C5-C6 152°; C4-C5-C6-O7 -7°; C3-C4-Si8-C9 49° | 0.000
2: C1-C2-C3-C4 180°; C2-C3-C4-C5 62°; C3-C4-C5-C6 58°; C4-C5-C6-O7 -117°; C3-C4-Si8-C9 86° | 0.011
3: C1-C2-C3-C4 -178°; C2-C3-C4-C5 -145°; C3-C4-C5-C6 70°; C4-C5-C6-O7 6°; C3-C4-Si8-C9 -49° | 0.012
4: C1-C2-C3-C4 63°; C2-C3-C4-C5 -165°; C3-C4-C5-C6 -68°; C4-C5-C6-O7 -9°; C3-C4-Si8-C9 27° | 0.017
5: C1-C2-C3-C4 -68°; C2-C3-C4-C5 -64°; C3-C4-C5-C6 92°; C4-C5-C6-O7 14°; C3-C4-Si8-C9 65° | 0.019